# (AgCl)20 clusters by shape (from a machine-learned potential, ±1.7 kJ/mol), calculated

| shape | neighbours per atom | length × width × height (Å) | energy above the lowest of the shapes tried (kJ/mol) |
| --- | --- | --- | --- |
| irregular | 3.1 | 10.4 × 7.9 × 7.8 | 0 |
| stack of 4 rings of 10 atoms | 3.5 | 8.8 × 8.2 × 7.9 | 158 |

Lowest (Å):
40
Ag20Cl20
Cl      2.414      0.180      5.758
Ag      0.075      1.601      4.855
Ag      2.661      0.785      3.315
Cl      1.354      3.034      3.374
Ag      0.847     -1.302      4.720
Cl     -1.461      0.001      5.779
Cl      3.717     -0.637      1.590
Cl     -0.159     -2.907      3.228
Ag      1.873     -2.188      2.012
Ag     -1.091      2.891      2.484
Ag      1.707      0.506      0.466
Cl     -0.781      0.665      0.883
Ag     -2.783      0.288      3.760
Cl     -3.326      2.926      3.642
Ag     -1.834     -1.694      1.666
Cl     -4.196     -0.642      1.975
Cl      2.510     -4.211      0.387
Cl     -2.190     -3.634      0.018
Ag      0.154     -4.015      0.046
Cl      3.567     -2.875     -4.161
Ag      2.583     -3.299     -1.899
Ag      1.170      3.627      0.360
Ag      3.593     -0.505     -4.019
Cl      3.302      2.651     -0.021
Ag     -3.884      2.589      1.357
Cl     -1.001      4.570      0.461
Ag     -3.519     -0.210     -0.389
Cl     -4.242      2.294     -0.966
Ag     -1.523     -2.863     -2.466
Cl     -3.083     -0.991     -2.701
Cl      0.251     -4.410     -3.063
Cl      1.454     -0.705     -1.884
Ag      0.913     -2.388     -4.419
Cl      3.497      1.878     -4.340
Ag      1.355      0.984     -5.069
Ag      2.069      2.160     -2.114
Ag     -1.738      2.583     -1.088
Cl     -0.222      2.515     -3.122
Ag     -0.806     -0.018     -3.056
Cl     -0.262     -0.651     -5.720

# (CaO)15 clusters by shape (from a machine-learned potential, ±1.7 kJ/mol)

| shape | neighbours per atom | length × width × height (Å) | energy above the lowest of the shapes tried (kJ/mol) |
| --- | --- | --- | --- |
| stack of 3 rings of 10 atoms | 3.3 | 7.5 × 7.1 × 4.5 | 426 |
| block of 2 × 3 × 5 atoms | 3.9 | 9.2 × 4.6 × 2.5 | 0 |
| stack of 5 rings of 6 atoms | 3.6 | 9.0 × 4.6 × 4.0 | 76 |

Lowest (Å):
30
Ca15O15
Ca      0.143      0.270      0.447
O       0.102      0.179      2.652
Ca      0.097      0.154      4.934
O       0.108      0.178      7.215
Ca      0.154      0.266      9.420
O       0.078      2.479      0.372
Ca      0.030      2.478      2.676
O       0.071      2.477      4.934
Ca      0.034      2.476      7.192
O       0.087      2.476      9.496
Ca      0.147      4.688      0.449
O       0.106      4.776      2.653
Ca      0.101      4.799      4.935
O       0.111      4.775      7.216
Ca      0.156      4.685      9.421
O       2.244      0.264      0.450
Ca      2.406      0.162      2.651
O       2.333      0.173      4.931
Ca      2.413      0.163      7.211
O       2.255      0.262      9.413
Ca      2.431      2.477      0.346
O       2.429      2.476      2.643
Ca      2.482      2.475      4.931
O       2.434      2.475      7.220
Ca      2.439      2.475      9.518
O       2.248      4.690      0.451
Ca      2.411      4.788      2.653
O       2.336      4.776      4.932
Ca      2.416      4.787      7.212
O       2.257      4.687      9.414

# (KI)15 clusters by shape (machine-learned potential, ±1.7 kJ/mol)

| shape | neighbours per atom | length × width × height (Å) | energy above the lowest of the shapes tried (kJ/mol) |
| --- | --- | --- | --- |
| block of 2 × 3 × 5 atoms | 3.9 | 13.9 × 7.0 × 3.6 | 0 |
| stack of 5 rings of 6 atoms | 3.6 | 13.7 × 7.0 × 6.1 | 75 |
| stack of 3 rings of 10 atoms | 3.3 | 11.2 × 10.7 × 6.9 | 190 |

Lowest (Å):
atom,x,y,z
K,0.229,0.158,0.253
I,-0.094,-0.005,3.577
K,0.115,0.080,6.965
I,-0.110,-0.001,10.353
K,0.226,0.161,13.676
I,-0.092,3.484,0.031
K,0.034,3.483,3.515
I,-0.106,3.480,6.963
K,0.012,3.487,10.413
I,-0.109,3.486,13.899
K,0.253,6.807,0.252
I,-0.081,6.972,3.575
K,0.124,6.879,6.963
I,-0.089,6.976,10.351
K,0.237,6.809,13.675
I,3.524,0.076,0.160
K,3.372,0.068,3.546
I,3.519,-0.007,6.965
K,3.357,0.069,10.382
I,3.521,0.083,13.767
K,3.411,3.472,0.139
I,3.513,3.479,3.562
K,3.411,3.478,6.968
I,3.490,3.480,10.373
K,3.394,3.479,13.793
I,3.548,6.868,0.164
K,3.386,6.890,3.549
I,3.529,6.962,6.967
K,3.378,6.890,10.385
I,3.532,6.874,13.770

# (NaF)2 clusters by shape (±0.4 kcal/mol)

shape      neighbours per atom  length × width × height (Å)  energy above the lowest (kcal/mol)
chain      1.5                  6.0 × 0.0 × 0.0              27.9
flat ring  2.0                  2.2 × 2.1 × 0.0              0.0

Lowest (Å):
Na -0.047 0.133 0.138
F 0.000 0.054 2.200
F -0.042 2.198 0.072
Na 0.007 2.118 2.134

# (TlF)3 clusters by shape (machine-learned potential, ±0.017 eV)

| shape | neighbours per atom | length × width × height (Å) | energy above the lowest (eV) |
| --- | --- | --- | --- |
| flat ring | 2.0 | 4.3 × 4.3 × 0.1 | 0.04 |
| bent sheet | 2.3 | 3.5 × 2.5 × 2.4 | 0.00 |
| puckered ring | 2.0 | 4.2 × 3.0 × 1.3 | 0.03 |

Lowest (Å):
atom,x,y,z
Tl,3.214,0.101,1.817
Tl,-0.117,0.054,0.369
F,1.091,0.626,2.539
F,2.104,1.293,0.188
Tl,1.091,3.048,1.735
F,-0.744,2.206,0.706

# Lowest clusters found of 6 units (errors not measured)

compound  lowest cluster            binding energy per unit, from single units (kcal/mol)
PbS       block of 2 × 2 × 3 atoms  37.1
MgS       six-sided drum            96.6
AgI       six-sided drum            40.6
AgF       flat ring                 38.1
ZnO       flat ring                 93.9
CdS       six-sided drum            75.5
TlF       six-sided drum            25.7
BaO       block of 2 × 2 × 3 atoms  71.7
RbF       block of 2 × 2 × 3 atoms  37.8
BN        flat ring                 157.0
AlP       six-sided drum            100.5
NaF       block of 2 × 2 × 3 atoms  48.2
ZnSe      six-sided drum            77.5
LiF       six-sided drum            49.3
KCl       block of 2 × 2 × 3 atoms  36.4
NaBr      block of 2 × 2 × 3 atoms  36.5
KI        block of 2 × 2 × 3 atoms  32.8
AgBr      six-sided drum            40.2
SrO       block of 2 × 2 × 3 atoms  97.3
CdO       six-sided drum            79.3
ZnS       six-sided drum            82.8
CdSe      six-sided drum            72.0
CsCl      block of 2 × 2 × 3 atoms  32.5
CaO       block of 2 × 2 × 3 atoms  106.2
NaI       block of 2 × 2 × 3 atoms  33.4
RbCl      block of 2 × 2 × 3 atoms  34.8
CsI       block of 2 × 2 × 3 atoms  30.5
AlN       six-sided drum            130.3
BeO       six-sided drum            131.5
CsF       block of 2 × 2 × 3 atoms  32.9
KF        block of 2 × 2 × 3 atoms  40.8
LiCl      six-sided drum            39.4
NaCl      block of 2 × 2 × 3 atoms  39.0
MgO       six-sided drum            121.2
CdTe      six-sided drum            65.2
KBr       block of 2 × 2 × 3 atoms  35.0
LiI       six-sided drum            34.2
LiBr      six-sided drum            37.0
CaS       block of 2 × 2 × 3 atoms  97.5
AgCl      six-sided drum            39.9
BeS       six-sided drum            102.2